## Vibrations (computed, gas phase, harmonic)

### NC[C@@H]1CCC(=O)[C@H](C(=O)O)C1, C8H13NO3

Harmonic vibrations (cm^-1): 38, 78, 96, 137, 161, 194, 237, 274, 291, 328, 348, 406, 413, 460, 568, 598, 657, 716, 745, 784, 842, 848, 864, 876, 915, 926, 974, 1004, 1014, 1064, 1085, 1094, 1123, 1144, 1169, 1209, 1241, 1271, 1282, 1286, 1310, 1324, 1346, 1353, 1391, 1400, 1407, 1426, 1474, 1480, 1501, 1509, 1514, 1668, 1744, 1828, 2991, 3006, 3028, 3033, 3042, 3049, 3073, 3099, 3106, 3124, 3438, 3519, 3601
Zero-point energy: 133.7 kcal/mol
Entropy at 298.15 K (vibrations below 60 cm^-1 counted as 60): 442.5 J/(mol K)
Rotational constants (GHz): 1.394, 0.653, 0.505

### NC[C@@H]1CCC(=O)[C@@H](CN)C1, C8H16N2O

Harmonic vibrations (cm^-1): 60, 66, 134, 146, 179, 213, 261, 270, 304, 311, 343, 365, 415, 474, 496, 575, 644, 705, 745, 788, 842, 876, 882, 894, 913, 952, 956, 991, 1016, 1066, 1087, 1095, 1117, 1139, 1152, 1170, 1174, 1210, 1244, 1268, 1294, 1321, 1342, 1354, 1365, 1378, 1382, 1402, 1404, 1410, 1430, 1481, 1496, 1501, 1504, 1512, 1653, 1664, 1762, 3000, 3010, 3012, 3034, 3037, 3040, 3041, 3070, 3079, 3082, 3093, 3118, 3501, 3513, 3589, 3599
Zero-point energy: 153.0 kcal/mol
Entropy at 298.15 K (vibrations below 60 cm^-1 counted as 60): 436.8 J/(mol K)
Rotational constants (GHz): 1.628, 0.805, 0.626

### NC[C@@H]1CCC(=O)[C@H](CN)C1, C8H16N2O

Harmonic vibrations (cm^-1): 65, 74, 123, 150, 163, 210, 239, 253, 278, 313, 339, 386, 401, 463, 468, 550, 646, 699, 748, 812, 844, 872, 889, 906, 935, 955, 1001, 1010, 1014, 1077, 1084, 1093, 1116, 1138, 1158, 1178, 1191, 1213, 1262, 1273, 1283, 1312, 1332, 1340, 1350, 1368, 1380, 1400, 1408, 1428, 1430, 1476, 1497, 1503, 1510, 1518, 1653, 1660, 1762, 2973, 2981, 2994, 3011, 3020, 3030, 3030, 3060, 3071, 3081, 3110, 3116, 3503, 3511, 3590, 3597
Zero-point energy: 152.8 kcal/mol
Entropy at 298.15 K (vibrations below 60 cm^-1 counted as 60): 439.1 J/(mol K)
Rotational constants (GHz): 1.951, 0.672, 0.549

### NC[C@@H]1CCC(=O)[C@@H](Cl)C1, C7H12ClNO

Harmonic vibrations (cm^-1): 64, 103, 110, 159, 206, 225, 245, 295, 363, 409, 435, 480, 506, 567, 714, 732, 777, 810, 855, 890, 940, 960, 1005, 1022, 1043, 1083, 1110, 1148, 1149, 1156, 1222, 1257, 1273, 1282, 1298, 1328, 1336, 1346, 1366, 1395, 1409, 1432, 1477, 1483, 1502, 1519, 1661, 1779, 2982, 3008, 3016, 3025, 3053, 3056, 3081, 3118, 3128, 3134, 3504, 3592
Zero-point energy: 118.1 kcal/mol
Entropy at 298.15 K (vibrations below 60 cm^-1 counted as 60): 415.8 J/(mol K)
Rotational constants (GHz): 1.622, 0.819, 0.645

### NC[C@@H]1CCC(=O)[C@H](Cl)C1, C7H12ClNO

Harmonic vibrations (cm^-1): 69, 84, 138, 159, 199, 235, 250, 282, 332, 384, 410, 460, 541, 557, 704, 736, 810, 828, 854, 898, 941, 978, 1006, 1016, 1068, 1087, 1091, 1124, 1136, 1171, 1188, 1247, 1268, 1277, 1309, 1334, 1335, 1350, 1357, 1384, 1405, 1431, 1479, 1494, 1509, 1518, 1662, 1794, 2981, 2986, 3025, 3035, 3037, 3063, 3065, 3096, 3116, 3124, 3507, 3594
Zero-point energy: 118.0 kcal/mol
Entropy at 298.15 K (vibrations below 60 cm^-1 counted as 60): 417.2 J/(mol K)
Rotational constants (GHz): 2.032, 0.669, 0.530

### NC[C@@H]1CCC(=O)[C@@H](S)C1, C7H13NOS

Harmonic vibrations (cm^-1): 52, 64, 138, 169, 213, 236, 243, 262, 318, 328, 374, 431, 490, 554, 588, 702, 718, 801, 821, 855, 874, 911, 938, 959, 996, 1017, 1049, 1087, 1099, 1118, 1133, 1160, 1183, 1230, 1261, 1290, 1304, 1334, 1344, 1365, 1377, 1382, 1389, 1435, 1483, 1488, 1504, 1521, 1661, 1769, 2681, 2978, 3013, 3038, 3042, 3044, 3053, 3073, 3084, 3116, 3122, 3506, 3594
Zero-point energy: 123.5 kcal/mol
Entropy at 298.15 K (vibrations below 60 cm^-1 counted as 60): 424.9 J/(mol K)
Rotational constants (GHz): 1.569, 0.868, 0.623